# Computed conformers (isolated molecules, atoms numbered as in the SMILES, hydrogens last, ±0.4 kJ/mol)

## C#CCOC(=O)[C@H](N)C(C)(C)C

conformer	shape	relative energy (kJ/mol)
1	C2-C3-O4-C5 80°; C3-O4-C5-O6 4°; O4-C5-C7-N8 -141°; C5-C7-N8-H17 72°; C5-C7-C9-C10 70°	0.0
2	C2-C3-O4-C5 175°; C3-O4-C5-O6 3°; O4-C5-C7-N8 -141°; C5-C7-N8-H17 -45°; C5-C7-C9-C10 72°	1.1
3	C2-C3-O4-C5 -81°; C3-O4-C5-O6 0°; O4-C5-C7-N8 -138°; C5-C7-N8-H17 72°; C5-C7-C9-C10 72°	1.8

## C#CCOC(=O)[C@H](N)C1CC1

conformer	shape	relative energy (kJ/mol)
1	C2-C3-O4-C5 180°; C3-O4-C5-O6 2°; O4-C5-C7-N8 -147°; C5-C7-N8-H16 -44°; C5-C7-C9-C10 -155°	0.0
2	C2-C3-O4-C5 -82°; C3-O4-C5-O6 0°; O4-C5-C7-N8 -151°; C5-C7-N8-H16 -158°; C5-C7-C9-C10 -157°	1.9
3	C2-C3-O4-C5 178°; C3-O4-C5-O6 1°; O4-C5-C7-N8 -147°; C5-C7-N8-H16 59°; C5-C7-C9-C10 -27°	2.1
4	C2-C3-O4-C5 178°; C3-O4-C5-O6 1°; O4-C5-C7-N8 48°; C5-C7-N8-H16 -60°; C5-C7-C9-C10 -80°	4.0
5	C2-C3-O4-C5 176°; C3-O4-C5-O6 -1°; O4-C5-C7-N8 23°; C5-C7-N8-H16 74°; C5-C7-C9-C10 95°	4.7

## C#CCOC(=O)[C@H](N)C=O

conformer	shape	relative energy (kJ/mol)
1	C2-C3-O4-C5 80°; C3-O4-C5-O6 5°; O4-C5-C7-N8 -169°; C5-C7-N8-H15 -6°; C5-C7-C9-O10 124°; hydrogen bond N8-H···O6 2.24 Å; hydrogen bond N8-H···O10 2.20 Å	0.0
2	C2-C3-O4-C5 -177°; C3-O4-C5-O6 5°; O4-C5-C7-N8 -157°; C5-C7-N8-H15 78°; C5-C7-C9-O10 -5°	4.9
3	C2-C3-O4-C5 -82°; C3-O4-C5-O6 -2°; O4-C5-C7-N8 14°; C5-C7-N8-H15 -29°; C5-C7-C9-O10 135°	6.6
4	C2-C3-O4-C5 -179°; C3-O4-C5-O6 1°; O4-C5-C7-N8 14°; C5-C7-N8-H15 -138°; C5-C7-C9-O10 134°; hydrogen bond N8-H···O10 2.25 Å	6.7

## C#CCOC(=O)[C@H](N)CN

conformer	shape	relative energy (kJ/mol)
1	C2-C3-O4-C5 -178°; C3-O4-C5-O6 -1°; O4-C5-C7-N8 -48°; C5-C7-N8-H15 -72°; C5-C7-C9-N10 65°	0.0
2	C2-C3-O4-C5 81°; C3-O4-C5-O6 4°; O4-C5-C7-N8 -160°; C5-C7-N8-H15 -42°; C5-C7-C9-N10 -176°	0.2
3	C2-C3-O4-C5 -82°; C3-O4-C5-O6 -1°; O4-C5-C7-N8 -161°; C5-C7-N8-H15 -43°; C5-C7-C9-N10 -176°	0.8
4	C2-C3-O4-C5 -81°; C3-O4-C5-O6 -1°; O4-C5-C7-N8 -165°; C5-C7-N8-H15 -37°; C5-C7-C9-N10 -173°	1.3
5	C2-C3-O4-C5 -179°; C3-O4-C5-O6 -2°; O4-C5-C7-N8 -56°; C5-C7-N8-H15 69°; C5-C7-C9-N10 -178°	7.1

## C#CCOC(=O)[C@H](N)Cc1ccccc1

conformer	shape	relative energy (kJ/mol)
1	C2-C3-O4-C5 173°; C3-O4-C5-O6 2°; O4-C5-C7-N8 -179°; C5-C7-N8-H20 56°; C5-C7-C9-C10 60°	0.0
2	C2-C3-O4-C5 177°; C3-O4-C5-O6 2°; O4-C5-C7-N8 -177°; C5-C7-N8-H20 58°; C5-C7-C9-C10 59°	0.1
3	C2-C3-O4-C5 177°; C3-O4-C5-O6 -2°; O4-C5-C7-N8 8°; C5-C7-N8-H20 -59°; C5-C7-C9-C10 65°	3.1
4	C2-C3-O4-C5 -175°; C3-O4-C5-O6 -4°; O4-C5-C7-N8 15°; C5-C7-N8-H20 -57°; C5-C7-C9-C10 63°	3.3